# Bond dissociation enthalpy by substituent, calculated (gas phase, 298.15 K, machine-learned potential, ±0.02 eV)

| substituent | molecule | product | bond dissociation enthalpy (eV) |
| --- | --- | --- | --- |
| phenyl | N#CCOCc1ccccc1 | N#CCO[CH]c1ccccc1 + [H] | 3.753 |
| methoxycarbonyl | COC(=O)COCC#N | COC(=O)[CH]OCC#N + [H] | 3.931 |
| methylthio | CSCOCC#N | CS[CH]OCC#N + [H] | 4.133 |
| amino | N#CCOCN | N#CCO[CH]N + [H] | 4.146 |
| cyclopropyl | N#CCOCC1CC1 | N#CCO[CH]C1CC1 + [H] | 4.156 |
| benzyl | N#CCOCCc1ccccc1 | N#CCO[CH]Cc1ccccc1 + [H] | 4.210 |
| tert-butyl | CC(C)(C)COCC#N | CC(C)(C)[CH]OCC#N + [H] | 4.237 |
| hydroxymethyl | N#CCOCCO | N#CCO[CH]CO + [H] | 4.244 |
| chloro | N#CCOCCl | N#CCO[CH]Cl + [H] | 4.246 |
| methoxy | COCOCC#N | CO[CH]OCC#N + [H] | 4.250 |
| acetamido | CC(=O)NCOCC#N | CC(=O)N[CH]OCC#N + [H] | 4.272 |
| methylsulfonyl | CS(=O)(=O)COCC#N | CS(=O)(=O)[CH]OCC#N + [H] | 4.302 |